# Calculated electron affinities of radicals (isolated molecules, 298.15 K, from a machine-learned potential, ±0.5 kcal/mol)

radical             anion                electron affinity (kcal/mol)
CN(C)C1CC1[NH]      CN(C)C1CC1[NH-]      17.3
COC1CC1C[NH]        COC1CC1C[NH-]        20.6
COCC1CC1[CH]C#N     COCC1CC1[CH-]C#N     34.5
COCC1C[C]1C(=O)O    COCC1C[C-]1C(=O)O    44.7
[CH2]C(=O)C1CC1OC   [CH2-]C(=O)C1CC1OC   44.7
[CH2]C(=O)OC1CC1OC  [CH2-]C(=O)OC1CC1OC  45.1
COC(=O)[C]1CC1OC    COC(=O)[C-]1CC1OC    45.8
COC1C[C]1C(C)=O     COC1C[C-]1C(C)=O     46.3
COC(=O)[C]1CC1S     COC(=O)[C-]1CC1S     48.0
COC(=O)C1CC1[S]     COC(=O)C1CC1[S-]     53.1
COCC1CC1B([O])O     COCC1CC1B([O-])O     69.6
COCC1CC1C([O])=O    COCC1CC1C(=O)[O-]    81.0